**Enthalpies of isomers of C13H12BNO2 (computed, isolated molecules, 298.15 K, from a machine-learned potential, ±1.1 kJ/mol)**

{"isomer": "N#Cc1ccc([C@@H]2C=C[C@H](B(O)O)C=C2)cc1", "enthalpy_above_the_lowest_of_these_kj_per_mol": 0.0}
{"isomer": "N#Cc1ccc([C@@H]2C=C[C@@H](B(O)O)C=C2)cc1", "enthalpy_above_the_lowest_of_these_kj_per_mol": 2.3}